Calculated bond lengths and angles (gas phase, atoms numbered as in the SMILES, hydrogens last)

CC#C/C(O)=C\C(C)=O:

bond: length (Å)
C1-C2: 1.456
C2#C3: 1.208
C3-C4: 1.423
C4-O5: 1.361
C4=C6: 1.347
C6-C7: 1.470
C7-C8: 1.510
C7=O9: 1.217

angle: value (degrees)
C1-C2-C3: 176.1
C2-C3-C4: 174.5
C3-C4-O5: 115.6
C3-C4-C6: 126.0
O5-C4-C6: 118.4
C4-C6-C7: 124.0
C6-C7-C8: 115.1
C6-C7-O9: 123.6
C8-C7-O9: 121.3

CN(C)C/C=C/CN:

bond: length (Å)
C1-N2: 1.452
N2-C3: 1.451
N2-C4: 1.458
C4-C5: 1.495
C5=C6: 1.333
C6-C7: 1.495
C7-N8: 1.464

angle: value (degrees)
C1-N2-C3: 109.9
C1-N2-C4: 110.9
C3-N2-C4: 110.2
N2-C4-C5: 112.0
C4-C5-C6: 124.4
C5-C6-C7: 123.9
C6-C7-N8: 109.7